Calculated isomers of C8H11BrO (isolated molecules, 298.15 K, ±0.8 kJ/mol):

isomer	enthalpy above the lowest of these (kJ/mol)
COC[C@H]1C=C[C@H](Br)C=C1	0
COC[C@H]1C=C[C@@H](Br)C=C1	0